Geometry and vibrations (calculated, gas phase, Å, at the energy minimum):

CN(C)C[Si](C)(C)C1CCCC1, C10H23NSi

35
CN(C)C[Si](C)(C)C1CCCC1
C -0.38 -1.88 -1.98
N -0.89 -0.58 -1.59
C -1.94 -0.18 -2.51
C 0.17 0.42 -1.57
Si 1.39 0.37 -0.12
C 2.37 1.96 -0.25
C 2.59 -1.07 -0.20
C 0.45 0.33 1.50
C -0.36 -0.98 1.75
C -1.80 -0.52 2.05
C -1.64 0.90 2.59
C -0.57 1.48 1.67
H 0.06 -1.86 -2.99
H -1.18 -2.61 -1.97
H 0.39 -2.21 -1.28
H -1.57 -0.08 -3.54
H -2.73 -0.93 -2.51
H -2.36 0.77 -2.20
H 0.73 0.43 -2.52
H -0.30 1.41 -1.50
H 3.10 2.04 0.55
H 1.72 2.83 -0.19
H 2.91 2.02 -1.20
H 2.13 -2.01 0.11
H 3.43 -0.88 0.47
H 2.99 -1.20 -1.21
H 1.20 0.43 2.30
H 0.05 -1.51 2.61
H -0.34 -1.66 0.91
H -2.36 -0.49 1.11
H -2.32 -1.19 2.73
H -2.57 1.47 2.58
H -1.26 0.87 3.61
H -1.03 1.73 0.71
H -0.10 2.38 2.06

Frequencies (harmonic, cm-1): 27, 39, 61, 88, 116, 120, 150, 166, 173, 200, 211, 222, 261, 266, 285, 308, 345, 364, 388, 455, 508, 575, 646, 687, 692, 701, 726, 758, 822, 831, 851, 867, 874, 881, 915, 926, 943, 956, 1029, 1050, 1062, 1073, 1074, 1109, 1120, 1160, 1190, 1194, 1243, 1256, 1270, 1280, 1286, 1291, 1299, 1299, 1327, 1334, 1338, 1351, 1356, 1441, 1452, 1461, 1464, 1469, 1476, 1477, 1489, 1491, 1494, 1495, 1504, 1504, 1514, 1517, 2882, 2928, 2936, 3005, 3022, 3024, 3025, 3031, 3033, 3044, 3049, 3070, 3079, 3089, 3089, 3094, 3103, 3106, 3106, 3108, 3114, 3118, 3134
Zero-point energy: 198.5 kcal/mol
Entropy at 298.15 K (vibrations below 60 cm^-1 counted as 60): 526.4 J/(mol K)
Rotational constants (GHz): 0.823, 0.694, 0.514

CSc1ccc(Cl)[nH]1, C5H6ClNS

14
CSc1ccc(Cl)[nH]1
C -0.26 0.73 -2.50
S 0.15 1.71 -1.05
C 0.11 0.45 0.15
C -0.14 -0.90 0.08
C -0.04 -1.43 1.40
C 0.27 -0.39 2.22
Cl 0.54 -0.32 3.90
N 0.36 0.76 1.46
H 0.49 -0.04 -2.66
H -1.24 0.28 -2.39
H -0.27 1.42 -3.34
H -0.38 -1.46 -0.81
H -0.17 -2.46 1.71
H 0.58 1.66 1.83

Frequencies (harmonic, cm-1): 14, 149, 156, 213, 244, 265, 389, 405, 450, 544, 607, 646, 749, 759, 825, 948, 972, 983, 998, 1057, 1138, 1238, 1260, 1358, 1401, 1456, 1473, 1488, 1497, 1588, 3051, 3143, 3157, 3264, 3277, 3676
Zero-point energy: 64.1 kcal/mol
Entropy at 298.15 K (vibrations below 60 cm^-1 counted as 60): 380.8 J/(mol K)
Rotational constants (GHz): 4.834, 0.694, 0.609

CC(=O)N[C@H]1CC[C@H]1N(C)C, C8H16N2O

27
CC(=O)N[C@H]1CC[C@H]1N(C)C
C 2.29 -0.77 -2.69
C 1.96 0.34 -1.72
O 2.56 1.40 -1.73
N 0.96 0.08 -0.84
C 0.57 1.05 0.15
C -0.33 2.16 -0.43
C -1.56 1.29 -0.10
C -0.68 0.52 0.90
N -0.83 -0.91 1.00
C -2.19 -1.26 1.39
C 0.13 -1.45 1.96
H 3.34 -1.01 -2.60
H 1.69 -1.66 -2.54
H 2.12 -0.40 -3.70
H 0.49 -0.81 -0.82
H 1.43 1.36 0.73
H -0.29 3.06 0.20
H -0.15 2.43 -1.46
H -1.83 0.65 -0.94
H -2.46 1.78 0.28
H -0.73 1.00 1.89
H -2.44 -0.86 2.38
H -2.89 -0.87 0.66
H -2.29 -2.34 1.42
H 0.04 -2.53 1.99
H -0.04 -1.05 2.97
H 1.14 -1.19 1.65

Frequencies (harmonic, cm-1): 45, 58, 90, 96, 127, 160, 188, 250, 258, 267, 339, 348, 394, 461, 478, 524, 552, 627, 663, 689, 762, 900, 907, 929, 956, 979, 996, 1019, 1056, 1060, 1070, 1115, 1119, 1135, 1166, 1197, 1206, 1245, 1258, 1263, 1267, 1293, 1311, 1319, 1379, 1382, 1406, 1443, 1472, 1481, 1482, 1491, 1494, 1503, 1504, 1508, 1520, 1537, 1735, 2948, 2952, 2956, 3056, 3070, 3078, 3081, 3084, 3095, 3125, 3131, 3133, 3142, 3145, 3153, 3597
Zero-point energy: 150.4 kcal/mol
Entropy at 298.15 K (vibrations below 60 cm^-1 counted as 60): 458.0 J/(mol K)
Rotational constants (GHz): 1.763, 0.708, 0.591

CC(=O)Nc1ccncc1NC(C)=O, C9H11N3O2

25
CC(=O)Nc1ccncc1NC(C)=O
C 2.07 1.01 2.59
C 1.58 1.54 1.27
O 1.77 2.69 0.91
N 0.86 0.62 0.55
C 0.33 0.79 -0.73
C 0.80 1.75 -1.63
C 0.22 1.85 -2.88
N -0.78 1.07 -3.31
C -1.22 0.16 -2.45
C -0.72 -0.03 -1.16
N -1.40 -0.97 -0.35
C -0.86 -1.95 0.43
C -1.86 -2.90 1.04
O 0.34 -2.06 0.63
H 1.28 1.14 3.34
H 2.93 1.59 2.90
H 2.33 -0.04 2.54
H 0.83 -0.34 0.89
H 1.59 2.41 -1.34
H 0.57 2.60 -3.58
H -2.03 -0.48 -2.79
H -2.39 -1.03 -0.51
H -1.58 -3.91 0.76
H -1.78 -2.82 2.13
H -2.89 -2.71 0.74

Frequencies (harmonic, cm-1): 27, 32, 50, 76, 82, 88, 144, 160, 244, 265, 303, 316, 374, 441, 463, 524, 531, 570, 578, 608, 631, 676, 701, 747, 755, 845, 856, 893, 933, 974, 982, 997, 1023, 1029, 1060, 1062, 1087, 1203, 1223, 1260, 1278, 1307, 1317, 1349, 1406, 1410, 1439, 1478, 1480, 1496, 1497, 1531, 1550, 1563, 1635, 1642, 1737, 1769, 3054, 3061, 3129, 3145, 3147, 3152, 3170, 3186, 3255, 3457, 3633
Zero-point energy: 124.5 kcal/mol
Entropy at 298.15 K (vibrations below 60 cm^-1 counted as 60): 495.1 J/(mol K)
Rotational constants (GHz): 0.739, 0.678, 0.371

C#CC[SiH2]CO, C4H8OSi

14
C#CC[SiH2]CO
C -0.65 2.14 -1.25
C -0.92 0.97 -1.08
C -1.18 -0.44 -0.81
Si -0.36 -1.01 0.79
C 1.46 -0.54 0.77
O 1.68 0.87 0.86
H -0.45 3.16 -1.43
H -2.26 -0.61 -0.75
H -0.81 -1.05 -1.63
H -1.04 -0.37 1.93
H -0.51 -2.48 0.88
H 1.95 -0.97 -0.11
H 1.95 -0.98 1.64
H 1.14 1.30 0.19

Frequencies (harmonic, cm-1): 55, 125, 135, 186, 274, 333, 420, 427, 544, 603, 626, 651, 659, 689, 809, 831, 900, 953, 966, 1054, 1173, 1189, 1197, 1299, 1418, 1447, 1478, 2162, 2238, 2265, 2989, 3044, 3080, 3094, 3457, 3790
Zero-point energy: 66.6 kcal/mol
Entropy at 298.15 K (vibrations below 60 cm^-1 counted as 60): 368.4 J/(mol K)
Rotational constants (GHz): 3.493, 2.362, 1.526